Conformers (calculated, gas phase, atoms numbered as in the SMILES, hydrogens last, ±0.4 kJ/mol):

CC(=O)c1cc(N)ccn1

conformer: shape, relative energy (kJ/mol)
1: C1-C2-C4-C5 -179°; C5-C6-N7-H15 -160°, 0.00
2: C1-C2-C4-C5 -11°; C5-C6-N7-H15 -24°, 26.74

CC(=O)c1cc(S(C)(=O)=O)ccn1

1: C1-C2-C4-C5 -176°; C5-C6-S7-C8 -83°, 0.00
2: C1-C2-C4-C5 -10°; C5-C6-S7-C8 -94°, 21.81

CC(=O)c1ccnc(-c2ccccc2)c1

1: C1-C2-C4-C5 0°; N7-C8-C9-C10 157°, 0.00
2: C1-C2-C4-C5 177°; N7-C8-C9-C10 155°, 0.25

CC(=O)c1ccnc(Br)c1

1: C1-C2-C4-C5 -180°, 0.00
2: C1-C2-C4-C5 -1°, 1.33